(AgI)18 clusters by shape (machine-learned potential, ±1.7 kJ/mol), computed

| shape | neighbours per atom | length × width × height (Å) | energy above the lowest of the shapes tried (kJ/mol) |
| --- | --- | --- | --- |
| irregular | 3.7 | 10.0 × 8.6 × 8.1 | 0 |
| hollow cage | 3.0 | 12.0 × 8.5 × 7.8 | 155 |
| stack of 6 rings of 6 atoms | 3.7 | 15.0 × 6.3 × 5.5 | 128 |

Lowest (Å):
Ag (0.38, 0.94, 3.62); I (-0.68, -1.67, 2.79); Ag (0.30, -1.60, 5.24); I (1.04, -1.58, 7.77); I (0.55, 2.28, 1.11); Ag (0.04, 3.87, 3.42); I (-1.18, 2.27, 5.56); Ag (0.89, 3.92, 6.61); Ag (1.12, 6.55, 2.13); I (-1.42, 6.19, 3.09); Ag (0.64, 6.58, 5.01); I (-0.06, 6.35, 7.68); I (3.37, -1.17, -0.35); Ag (1.52, -0.61, 1.47); I (3.10, 0.16, 4.36); Ag (3.56, -0.43, 7.26); Ag (2.86, 3.85, 1.33); I (2.85, 4.29, 4.35); Ag (1.16, 1.00, 6.53); I (2.70, 2.57, 8.34); I (2.65, 6.28, -0.10); Ag (4.11, 6.64, 2.16); I (2.42, 8.52, 4.01); Ag (2.60, 6.26, 7.40); Ag (5.03, -0.79, 1.66); I (7.13, -1.08, 3.30); Ag (6.33, -0.32, 5.77); I (5.98, -0.60, 8.38); I (5.36, 2.67, 1.03); Ag (5.58, 1.40, 3.52); I (6.85, 2.85, 5.59); Ag (4.66, 3.88, 6.90); Ag (6.06, 4.24, 3.23); I (6.61, 6.92, 3.20); Ag (4.49, 6.94, 5.08); I (5.21, 6.56, 7.71)


(KCl)20 clusters by shape (from a machine-learned potential, ±0.017 eV)

| shape | neighbours per atom | length × width × height (Å) | energy above the lowest of the shapes tried (eV) |
| --- | --- | --- | --- |
| stack of 4 rings of 10 atoms | 3.5 | 9.8 × 9.4 × 9.2 | 2.48 |
| hollow cage | 3.0 | 13.5 × 12.2 × 7.5 | 4.17 |
| block of 2 × 2 × 10 atoms | 3.8 | 27.1 × 3.2 × 3.2 | 1.52 |
| stack of 5 rings of 8 atoms | 3.6 | 12.1 × 7.4 × 7.4 | 1.86 |
| block of 2 × 4 × 5 atoms | 4.1 | 12.3 × 9.2 × 3.2 | 0.00 |

Lowest (Å):
40
K20Cl20
K       0.124      0.184      0.236
Cl     -0.012      0.047      3.198
K       0.062      0.091      6.218
Cl     -0.012      0.058      9.239
K       0.147      0.195     12.200
Cl     -0.009      3.146      0.085
K       0.006      3.125      3.160
Cl     -0.003      3.131      6.214
K       0.001      3.136      9.268
Cl      0.010      3.157     12.344
K       0.045      6.178      0.117
Cl     -0.008      6.180      3.162
K       0.037      6.202      6.211
Cl     -0.005      6.192      9.260
K       0.052      6.189     12.304
Cl      0.065      9.168      0.184
K       0.043      9.229      3.177
Cl      0.038      9.269      6.209
K       0.056      9.243      9.241
Cl      0.071      9.178     12.233
Cl      3.040      0.129      0.188
K       3.062      0.075      3.181
Cl      3.090      0.042      6.212
K       3.062      0.083      9.242
Cl      3.064      0.142     12.234
K       3.059      3.119      0.114
Cl      3.113      3.124      3.159
K       3.110      3.110      6.208
Cl      3.108      3.132      9.256
K       3.077      3.131     12.299
Cl      3.112      6.151      0.078
K       3.099      6.179      3.153
Cl      3.149      6.185      6.208
K       3.103      6.185      9.263
Cl      3.120      6.162     12.337
K       2.981      9.114      0.227
Cl      3.117      9.256      3.188
K       3.066      9.226      6.208
Cl      3.130      9.262      9.229
K       2.987      9.124     12.191


(NaF)14 clusters by shape (from a machine-learned potential, ±0.017 eV)

shape,neighbours per atom,length × width × height (Å),energy above the lowest of the shapes tried (eV)
hollow cage,3.0,7.3 × 7.2 × 5.5,0.96
block of 2 × 2 × 7 atoms,3.7,13.0 × 2.3 × 2.3,0.00

Lowest (Å):
F 0.542 2.100 6.366
Na 1.412 0.150 6.480
Na -1.370 1.144 6.416
F -0.500 -0.801 6.585
Na 0.547 1.978 4.205
F 1.539 -0.055 4.346
F -1.511 1.034 4.274
F 0.549 1.840 2.039
Na -1.468 0.855 2.118
Na -0.521 -1.000 4.430
Na 1.484 -0.194 2.189
F -0.533 -1.181 2.271
Na 0.534 1.635 -0.120
F 1.518 -0.380 0.033
F -1.508 0.701 -0.042
F 0.543 1.501 -2.282
Na -1.476 0.521 -2.199
Na -0.524 -1.315 0.110
Na 1.471 -0.538 -2.126
F -0.548 -1.518 -2.047
Na 0.532 1.307 -4.442
F 1.514 -0.729 -4.280
F -1.532 0.375 -4.358
F -0.541 -1.787 -6.373
Na -1.401 0.167 -6.492
Na -0.551 -1.664 -4.211
Na 1.377 -0.844 -6.420
F 0.517 1.106 -6.597